## Computed heats of reaction (gas phase, 298.15 K, ±0.8 kcal/mol)

reaction	type	reaction enthalpy (kcal/mol)
C#Cc1cccc(OCOC(=O)CCl)c1 + hydrogen chloride, Cl → C#Cc1cccc(OCOC(C)=O)c1 + chlorine, ClCl	reverse of the chlorination of a saturated carbon	22.1
acetylene, C#C + CC(=O)OCOc1cccc(C)c1 → C#Cc1cccc(OCOC(C)=O)c1 + methane, C	reverse of the exchange of groups with methane	-7.9
C#Cc1cc(OCOC(C)=O)cc([N+](=O)[O-])c1 + water, O → C#Cc1cccc(OCOC(C)=O)c1 + nitric acid, O[N+](=O)[O-]	reverse of the nitration of the aromatic ring with nitric acid	29.4
C#Cc1cccc(OCO)c1 + acetic acid, CC(=O)O → C#Cc1cccc(OCOC(C)=O)c1 + water, O	reverse of the hydrolysis of the C(=O)-O bond	-0.8
C#Cc1ccc(Cl)c(OCOC(C)=O)c1 + hydrogen chloride, Cl → C#Cc1cccc(OCOC(C)=O)c1 + chlorine, ClCl	reverse of the chlorination of the aromatic ring	27.1
C#Cc1cc(OCOC(C)=O)ccc1Cl + hydrogen chloride, Cl → C#Cc1cccc(OCOC(C)=O)c1 + chlorine, ClCl	reverse of the chlorination of the aromatic ring	27.5
C=Cc1cccc(OCOC(C)=O)c1 → C#Cc1cccc(OCOC(C)=O)c1 + hydrogen, [H][H]	reverse of the hydrogenation of the C#C bond to C=C	41.1
C#Cc1cccc(OC(Cl)OC(C)=O)c1 + hydrogen chloride, Cl → C#Cc1cccc(OCOC(C)=O)c1 + chlorine, ClCl	reverse of the chlorination of a saturated carbon	28.5